Isomers (computed, isolated molecules, 298.15 K)

**C6H7F3O (±0.8 kJ/mol)**

| isomer | relative enthalpy (kJ/mol) |
| --- | --- |
| O=CC/C=C/CC(F)(F)F | 0 |
| O=CC/C=C\CC(F)(F)F | 6 |

**C6H12O2S (±0.8 kJ/mol)**

| isomer | relative enthalpy (kJ/mol) |
| --- | --- |
| CO[C@H]1CC[C@@H]1[S@@](C)=O | 0 |
| CO[C@H]1CC[C@@H]1[S@](C)=O | 2 |
| CO[C@H]1CC[C@H]1[S@@](C)=O | 10 |
| CO[C@H]1CC[C@H]1[S@](C)=O | 11 |

**C2H3F3N2O (±0.8 kJ/mol)**

| isomer | relative enthalpy (kJ/mol) |
| --- | --- |
| N/N=C\OC(F)(F)F | 0 |
| N/N=C/OC(F)(F)F | 19 |

**C13H22O (±1 kJ/mol)**

| isomer | relative enthalpy (kJ/mol) |
| --- | --- |
| C=CO[C@H](/C=C/C(C)(C)C)C1CCC1 | 0 |
| C=CO[C@H](/C=C\C(C)(C)C)C1CCC1 | 19 |

**C8H15F3N2O (±1 kJ/mol)**

| isomer | relative enthalpy (kJ/mol) |
| --- | --- |
| CN[C@H](OC)N1CCC[C@H]1C(F)(F)F | 0 |
| CN[C@H](OC)N1CCC[C@@H]1C(F)(F)F | 0 |

**C5H10N2O4S2 (±1 kJ/mol)**

| isomer | relative enthalpy (kJ/mol) |
| --- | --- |
| NS(=O)(=O)[C@H]1CC[C@@H]([N+](=O)[O-])SC1 | 0 |
| NS(=O)(=O)[C@H]1CC[C@H]([N+](=O)[O-])SC1 | 11 |

**C11H20O3 (±3 kJ/mol)**

| isomer | relative enthalpy (kJ/mol) |
| --- | --- |
| CC(=O)O[C@H]1CCC[C@H](C(C)(C)C)O1 | 0 |
| COC(=O)CC[C@H](CC(C)C)C(C)=O | 25 |
| COC(=O)[C@H]1CCC[C@H](C(C)(C)C)O1 | 45 |
| COC(=O)C[C@H](C=O)CCC(C)(C)C | 46 |
| CCO[C@H]1C[C@@]2(OC)CC[C@H]2CCO1 | 225 |

**C15H17F3 (±1.2 kJ/mol)**

| isomer | relative enthalpy (kJ/mol) |
| --- | --- |
| FC(F)(F)c1ccc([C@H]2CC[C@@H]2C2CCC2)cc1 | 0 |
| FC(F)(F)c1ccc([C@H]2CC[C@H]2C2CCC2)cc1 | 3 |